Isomers of C14H20N4O4S (computed, gas phase, 298.15 K, machine-learned potential, ±1.4 kJ/mol):

isomer                                                relative enthalpy (kJ/mol)
CS(=O)(=O)[C@@]1(C#Cc2cnco2)CNCO[C@@H]1N[C@H]1CCCN1   0
CS(=O)(=O)[C@@]1(C#Cc2cnco2)CNCO[C@H]1N[C@@H]1CCCN1   1
CS(=O)(=O)[C@@]1(C#Cc2cnco2)CNCO[C@@H]1N[C@@H]1CCCN1  5
CS(=O)(=O)[C@@]1(C#Cc2cnco2)CNCO[C@H]1N[C@H]1CCCN1    8